Computed forces (±0.009 eV/Å), one bond to hydrogen stretched or pressed. Atoms in the order of the SMILES, hydrogens last

molecule                 bond     relaxed length (Å)  length (Å)  force on H, away from its neighbour (eV/Å)  energy above the relaxed shape (eV)
CN(/C=C\N)CS             C1–H9    1.089               1.198       -2.634                                      0.159
O=C(O)C/C=C\C(=O)CB(O)O  O12–H21  0.967               1.257       -5.112                                      1.062